# Proton affinities, computed (isolated molecules, 298.15 K, ±2 kJ/mol)

## C=CC(C=C)NC=CSC

ion formed: atom, proton affinity (kJ/mol)
C=CC(C=C)[NH2+]C=CSC: N, 931
C=CC(C=C)NC=C[SH+]C: S, 890

## C=CC(C=C)NC=Cc1ccc(N)cc1

C=CC(C=C)[NH2+]C=Cc1ccc(N)cc1: N, 946
C=CC(C=C)NC=Cc1ccc([NH3+])cc1: N, 915

## C=CC(C=O)NC=CO

C=CC(C=O)[NH2+]C=CO: N, 924